## Electron affinities of radicals (computed, isolated molecules, 298.15 K, from a machine-learned potential, ±0.5 kcal/mol)

radical: anion | electron affinity (kcal/mol)
- CC[CH]C(=O)Nc1cccc(C(C)C)c1: CC[CH-]C(=O)Nc1cccc(C(C)C)c1 | 40.4
- [CH2]C(=O)Nc1csc(N(C)C)n1: [CH2-]C(=O)Nc1csc(N(C)C)n1 | 41.3
- Cc1ccc(C[O])s1: Cc1ccc(C[O-])s1 | 51.3
- CCCC=NC[O]: CCCC=NC[O-] | 52.2
- CC(=O)[N]c1csc(N(C)C)n1: CC(=O)[N-]c1csc(N(C)C)n1 | 56.9
- N#C[CH]N=CC[N+](=O)[O-]: N#C[CH-]N=CC[N+](=O)[O-] | 57.9
- CCCC(=O)[N]c1cccc(C(C)C)c1: CCCC(=O)[N-]c1cccc(C(C)C)c1 | 62.1